Bonds broken and formed, computed (isolated molecules, 298.15 K, bond dissociation enthalpies in kcal/mol, ±0.6 kcal/mol)

NCNc1cccc([N+](=O)[O-])c1 + hydrogen chloride (Cl) → O=[N+]([O-])c1cccc(NCCl)c1 + ammonia (N); broken C-N in NCNc1cccc([N+](=O)[O-])c1 80.4, Cl-H in hydrogen chloride (Cl) 103.0; formed C-Cl in O=[N+]([O-])c1cccc(NCCl)c1 78.1, N-H in ammonia (N) 107.2; ΔH 183.4 - 185.3 = -1.9 kcal/mol